**Calculated isomers (gas phase, 298.15 K)**

**C10H16O3 (±1 kJ/mol)**

| isomer | enthalpy above the lowest of these (kJ/mol) |
| --- | --- |
| O=C(CC1CCC1)C[C@H](O)[C@H]1CO1 | 0 |
| O=C(CC1CCC1)C[C@H](O)[C@@H]1CO1 | 0 |

**C15H13FOS (±3 kJ/mol)**

| isomer | enthalpy above the lowest of these (kJ/mol) |
| --- | --- |
| COc1ccc(C(=S)Cc2ccc(F)cc2)cc1 | 0 |
| C[S@](=O)c1cccc(/C=C/c2ccc(F)cc2)c1 | 28 |
| C=CO[C@H](/C=C/c1cccs1)c1ccc(F)cc1 | 80 |
| C=CO[C@H](/C=C/c1ccc(F)cc1)c1cccs1 | 88 |
| C=C[C@H](S/C=C\c1ccco1)c1ccc(F)cc1 | 98 |
| C=C[C@H](S/C=C/c1ccc(F)cc1)c1ccco1 | 107 |

**C10H11NO3S (±1 kJ/mol)**

| isomer | enthalpy above the lowest of these (kJ/mol) |
| --- | --- |
| O=C1NC(=O)[C@H](c2cccs2)[C@H]1CCO | 0 |
| O=C1NC(=O)[C@H](c2cccs2)[C@@H]1CCO | 7 |

**C10H16O2 (±0.9 kJ/mol)**

| isomer | enthalpy above the lowest of these (kJ/mol) |
| --- | --- |
| C=C[C@H](O/C=C\CCO)C1CC1 | 0 |
| C=C[C@H](O/C=C/CCO)C1CC1 | 3 |

**C5H11B (±1.2 kJ/mol)**

| isomer | enthalpy above the lowest of these (kJ/mol) |
| --- | --- |
| C=CBCCC | 0 |
| C=CCBCC | 10 |
| CBC1CCC1 | 26 |

**C13H10BrNO2 (±3 kJ/mol)**

| isomer | enthalpy above the lowest of these (kJ/mol) |
| --- | --- |
| O=[N+]([O-])c1ccc(Cc2cccc(Br)c2)cc1 | 0 |
| COc1cc(C#CBr)cc2c(CO)ccnc12 | 3 |
| O=[N+]([O-])c1ccc([C@H](Br)c2ccccc2)cc1 | 3 |

**C8H13O4P (±1 kJ/mol)**

| isomer | enthalpy above the lowest of these (kJ/mol) |
| --- | --- |
| C#C[C@H]1CCC[C@@H](OP(=O)(O)O)C1 | 0 |
| C#C[C@H]1CCC[C@H](OP(=O)(O)O)C1 | 1 |

**C15H15NO2S (±3 kJ/mol)**

| isomer | enthalpy above the lowest of these (kJ/mol) |
| --- | --- |
| O=C(O)[C@H](CCc1cccnc1S)c1ccccc1 | 0 |
| COC(=O)c1cc2c(c3cccnc13)C[C@H](SC)C2 | 33 |
| O=S(=O)(c1ccccn1)[C@H]1CCCc2ccccc21 | 87 |
| CC(=O)c1cccc(C#C[C@H]2CNCS[C@@H]2C=O)c1 | 252 |